**Reaction energies (computed, isolated molecules, 298.15 K, from a machine-learned potential, ±0.5 kcal/mol)**

reaction: type; ΔH (kcal/mol); Gibbs energy of reaction (kcal/mol)
COCOCO → COCOC=O + hydrogen ([H][H]): loss of hydrogen from the alcohol; 6.5; -2.6
COCOCO + chlorine (ClCl) → COC(Cl)OCO + hydrogen chloride (Cl): chlorination of a saturated carbon; -32.7; -32.6
COCOCO + chlorine (ClCl) → OCOCOCCl + hydrogen chloride (Cl): chlorination of a saturated carbon; -31.3; -31.2